# Computed tautomers (isolated molecules, 298.15 K, ±0.5 kcal/mol)

| tautomer A | tautomer B | ΔH (A to B) (kcal/mol) | ΔG (A to B) (kcal/mol) | B at equilibrium (%) |
| --- | --- | --- | --- | --- |
| COCCC(=O)N(C)Cc1ccc(OC)cc1 | COCC=C(O)N(C)Cc1ccc(OC)cc1 | 19.7 | 20.6 | <1 |
| C=Cc1c[nH]c(C(=O)O)n1 | C=CC1=NC(C(=O)O)N=C1 | 23.7 | 23.2 | <1 |
| C=Cc1c[nH]c(C(=O)O)n1 | C=Cc1cnc(C(=O)O)[nH]1 | 1.2 | 0.9 | 19 |
| C=Cc1c[nH]c(C(=O)O)n1 | CC=C1C=NC(C(=O)O)=N1 | 17.1 | 16.6 | <1 |
| C=Cc1c[nH]c(C(=O)O)n1 | C=CC1=NC(=C(O)O)N=C1 | 21.7 | 21.7 | <1 |
| COc1ccc2ccc(OC(C)=O)nc2c1 | C=C(O)Oc1ccc2ccc(OC)cc2n1 | 19.5 | 20.6 | <1 |
| CC(=O)Nc1cccc(C#N)n1 | C=C(O)Nc1cccc(C#N)n1 | 22.6 | 23.4 | <1 |
| CC(=O)Nc1cccc(C#N)n1 | CC(O)=Nc1cccc(C#N)n1 | 6.8 | 7.6 | <1 |
| CC(=O)Nc1cccc(C#N)n1 | CC(=O)N=c1cccc(C#N)[nH]1 | 11.3 | 11.8 | <1 |
| CC(=O)Nc1cccc(C#N)n1 | C=C(O)N=c1cccc(C#N)[nH]1 | 35.8 | 36.6 | <1 |